Reaction enthalpies from bond strengths (computed, isolated molecules, 298.15 K, bond dissociation enthalpies in kJ/mol, machine-learned potential, ±2 kJ/mol):

CN(C)N=O + BrBr → CN(CBr)N=O + Br: ΔH -47 kJ/mol
  broken: C-H in CN(C)N=O 375, Br-Br in BrBr 192
  formed: C-Br in CN(CBr)N=O 249, H-Br in Br 365

CC(=O)NCC(C)C(C)(C)C + C → CC(=O)NCC(C)C + CC(C)C: ΔH 8 kJ/mol
  broken: C-C in CC(=O)NCC(C)C(C)(C)C 348, C-H in C 438
  formed: C-C in CC(=O)NCC(C)C 373, C-H in CC(C)C 405